A distorted molecule: computed forces (eV/Å, ±0.009) and positions (Å); atoms in the order of the SMILES, hydrogens last

F[C@H]1CC[C@@H](C2CC2)C1

Energy above the relaxed shape: 4.985 eV

22
forces, positions
F 1.070 -1.402 1.498 -1.126 -0.286 -2.351
C 1.125 -3.400 0.533 -0.381 -1.307 -1.666
C -1.354 -2.994 0.358 1.173 -1.038 -1.749
C 3.135 5.040 -3.426 1.331 -0.081 -0.623
C -2.806 3.022 -8.536 0.213 -0.228 0.452
C 0.034 -1.959 2.676 -0.574 1.092 0.595
C -0.054 -0.730 1.812 -0.031 2.125 1.497
C 0.116 3.351 -0.683 -1.224 1.111 2.041
C 1.734 0.558 2.128 -0.582 -1.423 -0.143
H 0.129 1.454 -0.803 -0.685 -2.345 -1.996
H -2.608 2.758 -2.213 1.923 -2.098 -1.322
H 1.354 -0.538 0.477 1.235 -0.631 -2.772
H -2.009 0.244 1.359 2.487 -0.092 -0.505
H -0.433 -3.010 2.442 1.318 1.117 -1.315
H 3.576 -1.860 7.562 0.714 -0.470 1.197
H -0.148 -0.191 -0.292 -1.183 1.427 -0.222
H -0.648 -0.350 -0.144 -0.192 3.190 1.351
H -0.372 -0.451 -0.665 0.918 2.009 2.045
H 0.272 0.069 -1.102 -0.972 0.464 2.898
H 1.047 -0.980 -0.723 -2.160 1.709 2.262
H -2.066 1.871 -2.977 -0.026 -2.352 0.548
H -1.093 -0.503 0.724 -1.612 -1.278 0.058

Bond to hydrogen, length, relaxed length, force on H away from its neighbour:
C2–H10 1.131 1.089 -1.135
C3–H11 1.367 1.092 -4.261
C3–H12 1.103 1.088 -0.565
C4–H13 1.162 1.087 -1.863
C4–H14 1.384 1.090 -3.824
C5–H15 0.930 1.092 8.470
C6–H16 1.073 1.083 0.247
C7–H17 1.087 1.079 -0.228
C7–H18 1.102 1.081 -0.604
C8–H19 1.103 1.081 -0.835
C8–H20 1.132 1.080 -1.524
C9–H21 1.284 1.091 -3.849
C9–H22 1.059 1.089 1.131